Heats of reaction (computed, gas phase, 298.15 K, ±0.03 eV)

reaction: type, reaction enthalpy (eV), ΔG (eV)
CC(=O)CCO[N+](=O)[O-] + CN ⇌ CN=C(C)CCO[N+](=O)[O-] + O: imine formation with methylamine, -0.051, 0.004
CC(=O)CCO[N+](=O)[O-] + [H][H] ⇌ CC(O)CCO[N+](=O)[O-]: hydrogenation of the C=O bond, -0.620, -0.214
CC(=O)NCO[N+](=O)[O-] + O ⇌ CC(=O)O + NCO[N+](=O)[O-]: hydrolysis of the C(=O)-N bond, 0.066, 0.021
CC(=O)NCO[N+](=O)[O-] + C ⇌ CC + O=CNCO[N+](=O)[O-]: exchange of groups with methane, 0.413, 0.406
CC(C)(C)CO[N+](=O)[O-] + ClCl ⇌ CC(C)(C)C(Cl)O[N+](=O)[O-] + Cl: chlorination of a saturated carbon, -1.276, -1.238
CC(C)(C)CO[N+](=O)[O-] + ClCl ⇌ CC(C)(CCl)CO[N+](=O)[O-] + Cl: chlorination of a saturated carbon, -1.228, -1.194
CCCO[N+](=O)[O-] + ClCl ⇌ O=[N+]([O-])OCCCCl + Cl: chlorination of a saturated carbon, -1.225, -1.194
CCCO[N+](=O)[O-] + ClCl ⇌ CC(Cl)CO[N+](=O)[O-] + Cl: chlorination of a saturated carbon, -1.284, -1.249